**Computed conformers of O=S(=O)(C1CCC1)[C@H]1CCCC[C@H]1/C=N\O (isolated molecules, atoms numbered as in the SMILES, hydrogens last, machine-learned potential, ±0.4 kJ/mol)**

| conformer | shape | relative energy (kJ/mol) |
| --- | --- | --- |
| 1 | O1-S2-C4-C5 -162°; O1-S2-C8-C9 69°; C12-C13-C14-N15 -78°; C14-N15-O16-H35 -179°; S2 on C8 equatorial; C14 on C13 axial | 0.00 |
| 2 | O1-S2-C4-C5 180°; O1-S2-C8-C9 -56°; C12-C13-C14-N15 -82°; C14-N15-O16-H35 -179°; S2 on C8 equatorial; C14 on C13 axial | 0.42 |
| 3 | O1-S2-C4-C5 -174°; O1-S2-C8-C9 179°; C12-C13-C14-N15 -84°; C14-N15-O16-H35 -177°; S2 on C8 equatorial; C14 on C13 axial | 7.56 |
| 4 | O1-S2-C4-C5 -53°; O1-S2-C8-C9 38°; C12-C13-C14-N15 -155°; C14-N15-O16-H35 175° | 20.05 |
| 5 | O1-S2-C4-C5 111°; O1-S2-C8-C9 57°; C12-C13-C14-N15 -108°; C14-N15-O16-H35 -178°; S2 on C8 equatorial; C14 on C13 axial | 20.06 |